Distorted molecules, calculated positions (Å) and forces (eV/Å, ±0.009). Atoms in the order of the SMILES, hydrogens last

O=C1OC[C@H](c2ccc(Cl)cc2)[C@@H]1C(F)(F)F:

Energy above the relaxed shape: 0.519 eV

Positions:
O1 -1.341 -0.470 -3.172
C2 -1.558 -0.253 -2.021
O3 -2.074 0.915 -1.569
C4 -2.210 0.885 -0.138
C5 -1.240 -0.191 0.359
C6 0.149 0.339 0.632
C7 0.737 1.322 -0.165
C8 2.018 1.786 0.106
C9 2.716 1.262 1.185
Cl10 4.309 1.837 1.531
C11 2.152 0.286 1.995
C12 0.871 -0.168 1.709
C13 -1.346 -1.170 -0.823
C14 -0.235 -2.177 -1.008
F15 -0.573 -3.096 -1.910
F16 -0.006 -2.819 0.149
F17 0.912 -1.627 -1.395
H18 -1.973 1.877 0.234
H19 -3.450 0.586 0.153
H20 -1.621 -0.654 1.267
H21 0.204 1.735 -1.012
H22 2.474 2.543 -0.513
H23 2.709 -0.109 2.831
H24 0.432 -0.935 2.334
H25 -2.263 -1.755 -0.713

Forces:
O1 0.000 0.025 0.015
C2 0.009 -0.101 0.008
O3 -0.106 0.055 0.292
C4 -3.168 -0.835 0.509
C5 -0.182 -0.081 -0.020
C6 -0.007 0.024 0.006
C7 0.010 0.037 -0.025
C8 -0.002 -0.017 0.013
C9 -0.005 0.000 0.003
Cl10 0.005 0.005 -0.005
C11 -0.010 0.001 -0.018
C12 -0.005 -0.010 0.011
C13 0.011 -0.024 0.007
C14 0.003 0.014 -0.016
F15 0.003 0.009 0.010
F16 -0.002 -0.004 0.005
F17 -0.009 -0.003 -0.002
H18 -0.218 -0.014 0.029
H19 3.662 0.899 -0.823
H20 0.010 0.004 -0.008
H21 0.008 -0.002 0.007
H22 0.001 0.007 -0.006
H23 -0.002 -0.002 0.001
H24 -0.003 0.002 0.003
H25 -0.005 0.015 0.003

CC(C)COCOCC1CC1:

Energy above the relaxed shape: 0.367 eV

Positions:
C1 -2.673 -0.965 2.225
C2 -1.207 -1.097 1.836
C3 -0.624 -2.416 2.326
C4 -1.025 -0.991 0.336
O5 -1.487 0.279 -0.100
C6 -1.391 0.437 -1.485
O7 -0.076 0.450 -1.952
C8 0.645 1.594 -1.510
C9 2.036 1.522 -2.045
C10 3.054 0.724 -1.287
C11 3.123 2.227 -1.285
H12 -2.791 -1.023 3.307
H13 -3.256 -1.775 1.781
H14 -3.087 -0.020 1.881
H15 -0.648 -0.273 2.290
H16 -1.156 -3.259 1.881
H17 0.431 -2.509 2.069
H18 -0.707 -2.490 3.278
H19 -1.599 -1.780 -0.169
H20 0.027 -1.117 0.067
H21 -1.879 -0.392 -2.004
H22 -1.893 1.382 -1.707
H23 0.132 2.497 -1.860
H24 0.669 1.623 -0.417
H25 2.114 1.518 -3.123
H26 2.720 0.236 -0.383
H27 3.800 0.184 -1.849
H28 3.910 2.699 -1.851
H29 2.844 2.743 -0.378

Forces:
C1 0.000 -0.034 0.033
C2 0.017 -0.006 -0.142
C3 0.530 0.432 -6.035
C4 -0.006 0.027 0.052
O5 0.003 0.007 -0.044
C6 -0.035 -0.006 0.009
O7 0.019 0.022 0.003
C8 -0.016 -0.030 -0.005
C9 -0.002 0.008 -0.002
C10 0.016 0.014 -0.006
C11 0.018 -0.019 -0.017
H12 -0.009 0.006 -0.003
H13 0.009 0.010 -0.001
H14 0.000 0.006 -0.004
H15 0.003 -0.001 0.002
H16 0.022 0.018 -0.106
H17 -0.010 0.005 -0.104
H18 -0.557 -0.467 6.345
H19 -0.007 -0.006 -0.002
H20 0.013 -0.003 -0.002
H21 0.012 0.009 0.005
H22 0.002 -0.001 0.002
H23 0.003 0.004 -0.002
H24 -0.001 0.002 0.004
H25 0.004 -0.001 -0.003
H26 -0.003 -0.004 0.003
H27 -0.013 0.002 0.004
H28 -0.004 0.002 0.003
H29 -0.007 0.000 0.013